Computed reaction thermochemistry (gas phase, 298.15 K, from a machine-learned potential, ±0.03 eV):

reaction	reaction enthalpy (eV)
N#Cc1cncc(C#N)c1 + chlorine, ClCl ⇌ N#Cc1cncc(C#N)c1Cl + hydrogen chloride, Cl	-1.124
N#Cc1cncc(C#N)c1 + nitric acid, O[N+](=O)[O-] ⇌ N#Cc1cnc([N+](=O)[O-])c(C#N)c1 + water, O	-0.871
N#Cc1cncc(C#N)c1 + nitric acid, O[N+](=O)[O-] ⇌ N#Cc1cncc(C#N)c1[N+](=O)[O-] + water, O	-0.679
N#Cc1cncc(C#N)c1 + chlorine, ClCl ⇌ N#Cc1cnc(Cl)c(C#N)c1 + hydrogen chloride, Cl	-1.220